Reaction enthalpies from bond strengths (computed, isolated molecules, 298.15 K, bond dissociation enthalpies in kJ/mol, ±2 kJ/mol)

CP(C)C1CC1C=CC(C)(C)C + chloromethane, CCl → CC=CC(C)(C)C + CP(C)C1CC1Cl
Broken: C-C in CP(C)C1CC1C=CC(C)(C)C 463.5, C-Cl in chloromethane, CCl 349.7
Formed: C-C in CC=CC(C)(C)C 421.9, C-Cl in CP(C)C1CC1Cl 382.7
ΔH = 813.2 - 804.6 = 8.6 kJ/mol